# Geometry of C#Cc1ncn(C(F)(F)F)n1, C5H2F3N3 (computed, gas phase, Å, at the energy minimum)

Rotational constants (GHz): 2.922, 0.662, 0.595

13
C#Cc1ncn(C(F)(F)F)n1
C -2.9635 2.2504 0.0192
C -1.9469 1.6093 0.0914
C -0.7360 0.8685 0.1848
N 0.3585 1.3101 0.8839
C 1.2270 0.3491 0.7072
N 0.6821 -0.6267 -0.0613
C 1.2531 -1.8521 -0.5135
F 0.5612 -2.8880 -0.0778
F 2.4911 -1.9295 -0.0429
F 1.2903 -1.9009 -1.8320
N -0.5845 -0.3054 -0.4064
H -3.8609 2.8141 -0.0463
H 2.2287 0.3011 1.0938